# Computed bond dissociation enthalpies (gas phase, 298.15 K, some bonds left out, machine-learned potential, ±0.02 eV)

## C[Si](C)(C)COO

bond,radicals formed,bond dissociation enthalpy (eV)
O-O,C[Si](C)(C)C[O] + [OH] (hydroxyl radical),1.542
C-O,[CH2][Si](C)(C)C + [O]O,2.816
O-H,C[Si](C)(C)CO[O] + [H] (hydrogen atom),3.705
C-Si,[CH3] (methyl radical) + C[Si](C)COO,4.023
C-H,[CH2][Si](C)(C)COO + [H] (hydrogen atom),4.389

## COC(O)Cl

bond,radicals formed,bond dissociation enthalpy (eV)
C-Cl,CO[CH]O + [Cl] (chlorine atom),3.698
C-O,C[O] (methoxy radical) + O[CH]Cl,3.931
C-H,CO[C](O)Cl + [H] (hydrogen atom),4.197
C-H,[CH2]OC(O)Cl + [H] (hydrogen atom),4.288
C-O,CO[CH]Cl + [OH] (hydroxyl radical),4.321

## CC(C)CC(=O)C(O)C(N)=O

bond,radicals formed,bond dissociation enthalpy (eV)
C-C,CC(C)CC(=O)[CH]O + N[C]=O,3.104
C-C,CC(C)C[C]=O + NC(=O)[CH]O,3.147
C-H,CC(C)CC(=O)[C](O)C(N)=O + [H] (hydrogen atom),3.336
C-C,C[CH]C (isopropyl radical) + [CH2]C(=O)C(O)C(N)=O,3.561
C-C,[CH3] (methyl radical) + C[CH]CC(=O)C(O)C(N)=O,3.842
C-C,[CH2]C(C)C + NC(=O)C(O)[C]=O,3.860
C-O,CC(C)CC(=O)[CH]C(N)=O + [OH] (hydroxyl radical),3.906
C-H,CC(C)[CH]C(=O)C(O)C(N)=O + [H] (hydrogen atom),3.959
C-H,C[C](C)CC(=O)C(O)C(N)=O + [H] (hydrogen atom),4.191
C-H,[CH2]C(C)CC(=O)C(O)C(N)=O + [H] (hydrogen atom),4.434
C-N,CC(C)CC(=O)C(O)[C]=O + [NH2] (amino radical),4.496
O-H,CC(C)CC(=O)C([O])C(N)=O + [H] (hydrogen atom),4.734
N-H,CC(C)CC(=O)C(O)C([NH])=O + [H] (hydrogen atom),5.028

## COC(=O)c1cc2ccc(OC(C)=O)cc2o1

bond,radicals formed,bond dissociation enthalpy (eV)
C-O,COC(=O)c1cc2ccc([O])cc2o1 + C[C]=O (acetyl radical),3.168
C-O,[CH3] (methyl radical) + CC(=O)Oc1ccc2cc(C([O])=O)oc2c1,3.858
C-C,COC(=O)c1cc2ccc(O[C]=O)cc2o1 + [CH3] (methyl radical),4.055
C-H,[CH2]C(=O)Oc1ccc2cc(C(=O)OC)oc2c1 + [H] (hydrogen atom),4.273
C-H,[CH2]OC(=O)c1cc2ccc(OC(C)=O)cc2o1 + [H] (hydrogen atom),4.308
C-O,COC(=O)c1cc2cc[c]cc2o1 + CC([O])=O,4.322
C-O,C[O] (methoxy radical) + CC(=O)Oc1ccc2cc([C]=O)oc2c1,4.334
C-C,CO[C]=O + CC(=O)Oc1ccc2c[c]oc2c1,4.905
C-H,COC(=O)c1cc2[c]cc(OC(C)=O)cc2o1 + [H] (hydrogen atom),4.944
C-H,COC(=O)c1cc2c[c]c(OC(C)=O)cc2o1 + [H] (hydrogen atom),4.961
C-H,COC(=O)c1cc2ccc(OC(C)=O)[c]c2o1 + [H] (hydrogen atom),5.014
C-H,COC(=O)c1[c]c2ccc(OC(C)=O)cc2o1 + [H] (hydrogen atom),5.248

## COC(=O)C1CC(=O)N(C(N)=O)C1

bond,radicals formed,bond dissociation enthalpy (eV)
C-O,[CH3] (methyl radical) + NC(=O)N1CC(C([O])=O)CC1=O,3.868
C-C,CO[C]=O + NC(=O)N1C[CH]CC1=O,3.923
C-H,COC(=O)[C]1CC(=O)N(C(N)=O)C1 + [H] (hydrogen atom),3.934
C-H,COC(=O)C1[CH]N(C(N)=O)C(=O)C1 + [H] (hydrogen atom),4.125
C-H,COC(=O)C1[CH]C(=O)N(C(N)=O)C1 + [H] (hydrogen atom),4.136
C-H,[CH2]OC(=O)C1CC(=O)N(C(N)=O)C1 + [H] (hydrogen atom),4.333
C-O,C[O] (methoxy radical) + NC(=O)N1CC([C]=O)CC1=O,4.404
C-N,COC(=O)C1C[N]C(=O)C1 + N[C]=O,4.479
C-N,COC(=O)C1CC(=O)N([C]=O)C1 + [NH2] (amino radical),4.588
N-H,COC(=O)C1CC(=O)N(C([NH])=O)C1 + [H] (hydrogen atom),5.024

## O=C(Cc1ccc(C(F)(F)F)cc1)N=CB(O)O

bond,radicals formed,bond dissociation enthalpy (eV)
C-C,O=[C]N=CB(O)O + [CH2]c1ccc(C(F)(F)F)cc1,2.335
C-N,O=[C]Cc1ccc(C(F)(F)F)cc1 + [N]=CB(O)O,3.203
C-H,O=C([CH]c1ccc(C(F)(F)F)cc1)N=CB(O)O + [H] (hydrogen atom),3.673
C-H,O=C(Cc1ccc(C(F)(F)F)cc1)N=[C]B(O)O + [H] (hydrogen atom),4.058
C-C,[CH2]C(=O)N=CB(O)O + FC(F)(F)c1cc[c]cc1,4.261
C-B,[CH]=NC(=O)Cc1ccc(C(F)(F)F)cc1 + O[B]O,4.535
C-C,O=C(Cc1cc[c]cc1)N=CB(O)O + F[C](F)F,4.806
C-H,O=C(Cc1[c]cc(C(F)(F)F)cc1)N=CB(O)O + [H] (hydrogen atom),4.951
C-H,O=C(Cc1c[c]c(C(F)(F)F)cc1)N=CB(O)O + [H] (hydrogen atom),4.969
O-H,[O]B(O)C=NC(=O)Cc1ccc(C(F)(F)F)cc1 + [H] (hydrogen atom),5.060
C-F,O=C(Cc1ccc([C](F)F)cc1)N=CB(O)O + [F] (fluorine atom),5.171
B-O,O=C(Cc1ccc(C(F)(F)F)cc1)N=C[B]O + [OH] (hydroxyl radical),6.548

## CS(=O)(=O)C1CCN(c2ccccc2)C1

bond,radicals formed,bond dissociation enthalpy (eV)
C-S,C[S](=O)=O + [CH]1CCN(c2ccccc2)C1,3.049
C-S,[CH3] (methyl radical) + O=[S](=O)C1CCN(c2ccccc2)C1,3.106
C-H,CS(=O)(=O)C1[CH]N(c2ccccc2)CC1 + [H] (hydrogen atom),3.753
C-H,CS(=O)(=O)C1C[CH]N(c2ccccc2)C1 + [H] (hydrogen atom),3.852
C-N,CS(=O)(=O)C1CC[N]C1 + [c]1ccccc1 (phenyl radical),4.162
C-H,CS(=O)(=O)C1[CH]CN(c2ccccc2)C1 + [H] (hydrogen atom),4.173
C-H,CS(=O)(=O)[C]1CCN(c2ccccc2)C1 + [H] (hydrogen atom),4.250
C-H,[CH2]S(=O)(=O)C1CCN(c2ccccc2)C1 + [H] (hydrogen atom),4.515
C-H,CS(=O)(=O)C1CCN(c2c[c]ccc2)C1 + [H] (hydrogen atom),4.876
C-H,CS(=O)(=O)C1CCN(c2[c]cccc2)C1 + [H] (hydrogen atom),4.881
C-H,CS(=O)(=O)C1CCN(c2cc[c]cc2)C1 + [H] (hydrogen atom),4.939

## CP(C)CC(N)(C#N)[Si](C)(C)C

bond,radicals formed,bond dissociation enthalpy (eV)
C-C,[CH2]P(C)C + C[Si](C)(C)[C](N)C#N,2.830
C-N,CP(C)C[C](C#N)[Si](C)(C)C + [NH2] (amino radical),3.109
C-Si,CP(C)C[C](N)C#N + C[Si](C)C,3.123
C-P,C[P]C + [CH2]C(N)(C#N)[Si](C)(C)C,3.130
C-P,[CH3] (methyl radical) + C[P]CC(N)(C#N)[Si](C)(C)C,3.268
C-Si,C[Si](C)C(N)(C#N)CP(C)C + [CH3] (methyl radical),4.064
C-H,CP(C)[CH]C(N)(C#N)[Si](C)(C)C + [H] (hydrogen atom),4.103
C-H,[CH2]P(C)CC(N)(C#N)[Si](C)(C)C + [H] (hydrogen atom),4.249
N-H,CP(C)CC([NH])(C#N)[Si](C)(C)C + [H] (hydrogen atom),4.259
C-H,[CH2][Si](C)(C)C(N)(C#N)CP(C)C + [H] (hydrogen atom),4.386
C-C,CP(C)C[C](N)[Si](C)(C)C + [C]#N,4.655